## Electron affinities of radicals (computed, gas phase, 298.15 K, ±0.5 kcal/mol)

radical: anion | electron affinity (kcal/mol)
[CH2]C(=O)NC(O)C(=O)CO: [CH2-]C(=O)NC(O)C(=O)CO | 54.7
CC(=O)[N]C(O)C(=O)CO: CC(=O)[N-]C(O)C(=O)CO | 84.8
CC(=O)N[C](O)C(=O)CO: CC(=O)N[C-](O)C(=O)CO | 42.6
CC(=O)NC([O])C(=O)CO: CC(=O)NC([O-])C(=O)CO | 72.2
CC(=O)NC(O)C(=O)[CH]O: CC(=O)NC(O)C(=O)[CH-]O | 48.8